Computed vibrations of CO/C(Cc1cccs1)=N\CCl, C8H10ClNOS (gas phase, harmonic):

Vibrational wavenumbers, cm⁻¹: 33, 43, 56, 73, 113, 145, 199, 225, 231, 286, 357, 362, 477, 484, 556, 574, 641, 664, 709, 740, 758, 781, 826, 860, 868, 922, 943, 998, 1060, 1084, 1097, 1126, 1147, 1179, 1186, 1221, 1257, 1275, 1312, 1321, 1364, 1400, 1478, 1482, 1486, 1509, 1514, 1515, 1579, 1713, 3047, 3066, 3087, 3120, 3129, 3168, 3171, 3205, 3225, 3257
Zero-point energy: 4.631 eV
Entropy at 298.15 K (vibrations below 60 cm^-1 counted as 60): 470.5 J/(mol K)
Rotational constants (GHz): 1.298, 0.410, 0.363